**Computed bond strengths of CC(=O)Nc1ccnc(C(=O)O)c1 (isolated molecules, 298.15 K, ±0.6 kcal/mol)**

| bond | radicals formed | bond dissociation enthalpy (kcal/mol) |
| --- | --- | --- |
| C-C | [CH3] (methyl radical) + O=[C]Nc1ccnc(C(=O)O)c1 | 89.5 |
| C-N | C[C]=O (acetyl radical) + [NH]c1ccnc(C(=O)O)c1 | 88.6 |
| C-N | CC([NH])=O + O=C(O)c1c[c]ccn1 | 112.1 |
| C-C | CC(=O)Nc1c[c]ncc1 + O=[C]O | 104.0 |
| C-O | CC(=O)Nc1ccnc([C]=O)c1 + [OH] (hydroxyl radical) | 113.7 |
| C-H | [CH2]C(=O)Nc1ccnc(C(=O)O)c1 + [H] (hydrogen atom) | 98.1 |
| N-H | CC(=O)[N]c1ccnc(C(=O)O)c1 + [H] (hydrogen atom) | 103.4 |
| C-H | CC(=O)Nc1[c]cnc(C(=O)O)c1 + [H] (hydrogen atom) | 114.5 |
| C-H | CC(=O)Nc1c[c]nc(C(=O)O)c1 + [H] (hydrogen atom) | 109.5 |
| O-H | CC(=O)Nc1ccnc(C([O])=O)c1 + [H] (hydrogen atom) | 113.4 |
| C-H | CC(=O)Nc1[c]c(C(=O)O)ncc1 + [H] (hydrogen atom) | 116.0 |